# Bonds broken and formed, calculated (isolated molecules, 298.15 K, bond dissociation enthalpies in kcal/mol, from a machine-learned potential, ±0.5 kcal/mol)

COC(=O)c1ccc2c(C#N)c[nH]c2c1 + C (methane) -> COC(C)=O (methyl acetate) + N#Cc1c[nH]c2ccccc12
Broken: C-C in COC(=O)c1ccc2c(C#N)c[nH]c2c1 108.8, C-H in C (methane) 104.7
Formed: C-C in COC(C)=O (methyl acetate) 94.5, C-H in N#Cc1c[nH]c2ccccc12 113.2
ΔH = 213.5 - 207.7 = 5.8 kcal/mol

CC(C)c1[nH]ccc1Cl + S (hydrogen sulfide) -> Sc1[nH]ccc1Cl + CCC (propane)
Broken: C-C in CC(C)c1[nH]ccc1Cl 111.2, S-H in S (hydrogen sulfide) 90.9
Formed: C-S in Sc1[nH]ccc1Cl 97.3, C-H in CCC (propane) 98.4
ΔH = 202.1 - 195.7 = 6.4 kcal/mol

FCC1C=CCC=C1 + S (hydrogen sulfide) -> FCC1C=CC(S)C=C1 + [H][H] (hydrogen)
Broken: C-H in FCC1C=CCC=C1 76.0, S-H in S (hydrogen sulfide) 90.9
Formed: C-S in FCC1C=CC(S)C=C1 51.4, H-H in [H][H] (hydrogen) 104.1
ΔH = 166.9 - 155.5 = 11.4 kcal/mol

NCC(=O)c1cccc(O)c1 + CCl (chloromethane) -> Cc1cccc(O)c1 + NCC(=O)Cl
Broken: C-C in NCC(=O)c1cccc(O)c1 98.0, C-Cl in CCl (chloromethane) 83.6
Formed: C-C in Cc1cccc(O)c1 103.2, C-Cl in NCC(=O)Cl 84.4
ΔH = 181.6 - 187.6 = -6.0 kcal/mol